Conformers (computed, isolated molecules, atoms numbered as in the SMILES, hydrogens last, machine-learned potential, ±0.1 kcal/mol)

CP(C)c1cc(/C=N/O)ccc1C#N:

{"conformer": "1", "shape": "C1-P2-C4-C5 -111°; C5-C6-C7-N8 0°; C7-N8-O9-H23 -180°", "energy_above_the_lowest_kcal_per_mol": 0.00}
{"conformer": "2", "shape": "C1-P2-C4-C5 111°; C5-C6-C7-N8 -180°; C7-N8-O9-H23 180°", "energy_above_the_lowest_kcal_per_mol": 0.11}
{"conformer": "3", "shape": "C1-P2-C4-C5 -128°; C5-C6-C7-N8 180°; C7-N8-O9-H23 180°", "energy_above_the_lowest_kcal_per_mol": 0.63}
{"conformer": "4", "shape": "C1-P2-C4-C5 -128°; C5-C6-C7-N8 0°; C7-N8-O9-H23 180°", "energy_above_the_lowest_kcal_per_mol": 0.95}

CP(C)c1cc(C=O)cc([C@H](N)CO)c1:

{"conformer": "1", "shape": "C1-P2-C4-C5 -129°; C5-C6-C7-O8 179°; C9-C10-C11-N12 48°; C10-C11-N12-H26 68°; C10-C11-C13-O14 -176°; hydrogen bond O14-H···N12 2.22 Å", "energy_above_the_lowest_kcal_per_mol": 0.00}
{"conformer": "2", "shape": "C1-P2-C4-C5 -9°; C5-C6-C7-O8 0°; C9-C10-C11-N12 -127°; C10-C11-N12-H26 68°; C10-C11-C13-O14 -177°; hydrogen bond O14-H···N12 2.21 Å", "energy_above_the_lowest_kcal_per_mol": 0.06}
{"conformer": "3", "shape": "C1-P2-C4-C5 -50°; C5-C6-C7-O8 0°; C9-C10-C11-N12 -129°; C10-C11-N12-H26 68°; C10-C11-C13-O14 -177°; hydrogen bond O14-H···N12 2.22 Å", "energy_above_the_lowest_kcal_per_mol": 0.12}
{"conformer": "4", "shape": "C1-P2-C4-C5 171°; C5-C6-C7-O8 180°; C9-C10-C11-N12 -149°; C10-C11-N12-H26 -172°; C10-C11-C13-O14 -177°", "energy_above_the_lowest_kcal_per_mol": 0.33}
{"conformer": "5", "shape": "C1-P2-C4-C5 -48°; C5-C6-C7-O8 -180°; C9-C10-C11-N12 -145°; C10-C11-N12-H26 -173°; C10-C11-C13-O14 -177°", "energy_above_the_lowest_kcal_per_mol": 0.65}

CP(C)c1cc(C=O)ccc1C[C@H](CCO)CC1CC1:

{"conformer": "1", "shape": "C1-P2-C4-C5 -61°; C5-C6-C7-O8 -1°; C10-C11-C12-C13 103°; C11-C12-C13-C14 -57°; C12-C13-C14-C15 93°", "energy_above_the_lowest_kcal_per_mol": 0.00}
{"conformer": "2", "shape": "C1-P2-C4-C5 -49°; C5-C6-C7-O8 0°; C10-C11-C12-C13 -74°; C11-C12-C13-C14 -62°; C12-C13-C14-C15 -178°", "energy_above_the_lowest_kcal_per_mol": 0.80}
{"conformer": "3", "shape": "C1-P2-C4-C5 -47°; C5-C6-C7-O8 0°; C10-C11-C12-C13 -77°; C11-C12-C13-C14 -61°; C12-C13-C14-C15 175°", "energy_above_the_lowest_kcal_per_mol": 1.06}
{"conformer": "4", "shape": "C1-P2-C4-C5 -45°; C5-C6-C7-O8 0°; C10-C11-C12-C13 -102°; C11-C12-C13-C14 -173°; C12-C13-C14-C15 168°", "energy_above_the_lowest_kcal_per_mol": 1.13}
{"conformer": "5", "shape": "C1-P2-C4-C5 -62°; C5-C6-C7-O8 -180°; C10-C11-C12-C13 102°; C11-C12-C13-C14 -59°; C12-C13-C14-C15 -66°", "energy_above_the_lowest_kcal_per_mol": 1.21}

CP(C)c1cc(CCC[C@]23CCCC[C@H]2NCNC3)c2c(c1)CC2:

{"conformer": "1", "shape": "C1-P2-C4-C5 -175°; C5-C6-C7-C8 38°; C6-C7-C8-C9 49°; C7-C8-C9-C10 66°; C8-C9-C10-C11 -78°; C9 on C10 axial; C19 on C10 equatorial; N16 on C15 axial; C9 on C10 equatorial; C11 on C10 axial; C14 on C15 equatorial", "energy_above_the_lowest_kcal_per_mol": 0.00}
{"conformer": "2", "shape": "C1-P2-C4-C5 -174°; C5-C6-C7-C8 142°; C6-C7-C8-C9 -51°; C7-C8-C9-C10 -65°; C8-C9-C10-C11 -160°; C9 on C10 axial; C19 on C10 equatorial; N16 on C15 axial; C9 on C10 equatorial; C11 on C10 axial; C14 on C15 equatorial", "energy_above_the_lowest_kcal_per_mol": 0.67}
{"conformer": "3", "shape": "C1-P2-C4-C5 -174°; C5-C6-C7-C8 138°; C6-C7-C8-C9 -52°; C7-C8-C9-C10 -66°; C8-C9-C10-C11 -41°; C9 on C10 axial; C19 on C10 equatorial; N16 on C15 axial; C9 on C10 equatorial; C11 on C10 axial; C14 on C15 equatorial", "energy_above_the_lowest_kcal_per_mol": 0.94}
{"conformer": "4", "shape": "C1-P2-C4-C5 170°; C5-C6-C7-C8 103°; C6-C7-C8-C9 165°; C7-C8-C9-C10 66°; C8-C9-C10-C11 -80°; C9 on C10 axial; C19 on C10 equatorial; N16 on C15 axial; C9 on C10 equatorial; C11 on C10 axial; C14 on C15 equatorial", "energy_above_the_lowest_kcal_per_mol": 2.27}
{"conformer": "5", "shape": "C1-P2-C4-C5 -52°; C5-C6-C7-C8 -27°; C6-C7-C8-C9 -163°; C7-C8-C9-C10 -66°; C8-C9-C10-C11 -42°; C9 on C10 axial; C19 on C10 equatorial; N16 on C15 axial; C9 on C10 equatorial; C11 on C10 axial; C14 on C15 equatorial", "energy_above_the_lowest_kcal_per_mol": 3.03}